# Calculated reaction energies (isolated molecules, 298.15 K, ±0.017 to 0.04 eV)

reaction	heat of reaction (eV)	ΔG (eV)
CS(=O)(=O)C(CN)NC(=O)c1ccccc1 + water (O) -> CS(=O)(=O)C(N)CN + benzoic acid (O=C(O)c1ccccc1)	0.304	0.209
CS(=O)(=O)C(CN)NC(=O)c1ccccc1 + chlorine (ClCl) -> CS(=O)(=O)C(CN)NC(=O)c1ccccc1Cl + hydrogen chloride (Cl)	-1.158	-1.120
CS(=O)(=O)C(CN)NC(=O)c1ccccc1 + methane (C) -> ethylamine (CCN) + CS(=O)(=O)CNC(=O)c1ccccc1	0.411	0.276
CS(=O)(=O)C(CN)NC(=O)c1ccccc1 + chlorine (ClCl) -> NCC(NC(=O)c1ccccc1)S(=O)(=O)CCl + hydrogen chloride (Cl)	-0.962	-0.914
C#CCC(=O)C=CCC + hydrogen ([H][H]) -> C#CCC(=O)CCCC	-1.179	-0.820
C#CCC(=O)C=CCC + hydrogen bromide (Br) -> C#CCC(=O)C(Br)CCC	-0.599	-0.128
C#CCC(=O)C=CCC + water (O) -> C#CCC(O)(O)C=CCC	-0.193	0.316
C#CCC(=O)C=CCC + methanol (CO) -> C#CCC(O)(C=CCC)OC	-0.369	0.195
N#CC1CC(Cc2ccccc2)C(=O)O1 + chlorine (ClCl) -> N#CC1CC(Cc2ccc(Cl)cc2)C(=O)O1 + hydrogen chloride (Cl)	-1.264	-1.245
N#CC1CC(Cc2ccccc2)C(=O)O1 + water (O) -> NC(=O)C1CC(Cc2ccccc2)C(=O)O1	-1.071	-0.551
N#CC1CC(Cc2ccccc2)C(=O)O1 + nitric acid (O[N+](=O)[O-]) -> N#CC1CC(Cc2ccccc2[N+](=O)[O-])C(=O)O1 + water (O)	-1.234	-1.151
N#CC1CC(Cc2ccccc2)C(=O)O1 + methane (C) -> CC1CC(C#N)OC1=O + toluene (Cc1ccccc1)	0.155	-0.006
C=CN(C)N(CC)c1c[nH]nc1C(=O)OC + chlorine (ClCl) -> C=CN(C)N(CCCl)c1c[nH]nc1C(=O)OC + hydrogen chloride (Cl)	-1.199	-1.174
C=CN(C)N(CC)c1c[nH]nc1C(=O)OC + bromine (BrBr) -> CCN(c1c[nH]nc1C(=O)OC)N(C)C(Br)CBr	-1.271	-0.764
C=CN(C)N(CC)c1c[nH]nc1C(=O)OC + hydrogen chloride (Cl) -> CCN(c1c[nH]nc1C(=O)OC)N(C)C(C)Cl	-0.692	-0.227
C=CN(C)N(CC)c1c[nH]nc1C(=O)OC + hydrogen ([H][H]) -> CCN(C)N(CC)c1c[nH]nc1C(=O)OC	-1.068	-0.695
CC#C[SiH2]C + chlorine (ClCl) -> CC#C[SiH2]CCl + hydrogen chloride (Cl)	-1.049	-1.038
CC#C[SiH2]C + methane (C) -> C#C[SiH2]C + ethane (CC)	0.352	0.364
CC#C[SiH2]C + chlorine (ClCl) -> C[SiH2]C#CCCl + hydrogen chloride (Cl)	-1.016	-0.987
CC#C[SiH2]C + hydrogen ([H][H]) -> CC=C[SiH2]C	-1.352	-0.940
Sc1cc(-c2ccccc2)c(C2CC2)o1 + nitric acid (O[N+](=O)[O-]) -> O=[N+]([O-])c1c(S)oc(C2CC2)c1-c1ccccc1 + water (O)	-1.133	-1.050
Sc1cc(-c2ccccc2)c(C2CC2)o1 + chlorine (ClCl) -> Sc1cc(-c2ccccc2)c(C2(Cl)CC2)o1 + hydrogen chloride (Cl)	-1.227	-1.190
Sc1cc(-c2ccccc2)c(C2CC2)o1 + nitric acid (O[N+](=O)[O-]) -> O=[N+]([O-])c1ccccc1-c1cc(S)oc1C1CC1 + water (O)	-1.123	-1.057
Sc1cc(-c2ccccc2)c(C2CC2)o1 + chlorine (ClCl) -> Sc1cc(-c2cccc(Cl)c2)c(C2CC2)o1 + hydrogen chloride (Cl)	-1.253	-1.226
C#CCC(=O)ON=COC + methane (C) -> propyne (C#CC) + COC=NOC(C)=O	-0.072	-0.146
C#CCC(=O)ON=COC + chlorine (ClCl) -> C#CCC(=O)ON=COCCl + hydrogen chloride (Cl)	-1.150	-1.127
C#CCC(=O)ON=COC + chlorine (ClCl) -> C#CC(Cl)C(=O)ON=COC + hydrogen chloride (Cl)	-0.970	-0.941
C#CCC(=O)ON=COC + methane (C) -> acetylene (C#C) + CCC(=O)ON=COC	0.142	0.137
COC(=O)C(C)(C)CSC + hydrogen peroxide (OO) -> COC(=O)C(C)(C)CS(C)=O + water (O)	-2.253	-2.195
COC(=O)C(C)(C)CSC + chlorine (ClCl) -> COC(=O)C(C)(C)C(Cl)SC + hydrogen chloride (Cl)	-1.267	-1.249
COC(=O)C(C)(C)CSC + chlorine (ClCl) -> COC(=O)C(C)(C)CSCCl + hydrogen chloride (Cl)	-1.221	-1.157
COC(=O)C(C)(C)CSC + methane (C) -> COC(=O)C(C)(C)C + dimethyl sulfide (CSC)	0.133	0.034
O=C(O)C(Nc1cccs1)C(=O)O + chlorine (ClCl) -> O=C(O)C(Nc1sccc1Cl)C(=O)O + hydrogen chloride (Cl)	-1.193	-1.163
O=C(O)C(Nc1cccs1)C(=O)O + chlorine (ClCl) -> O=C(O)C(Cl)(Nc1cccs1)C(=O)O + hydrogen chloride (Cl)	-0.990	-0.990
O=C(O)C(Nc1cccs1)C(=O)O + nitric acid (O[N+](=O)[O-]) -> O=C(O)C(Nc1sccc1[N+](=O)[O-])C(=O)O + water (O)	-1.300	-1.266
O=C(O)C(Nc1cccs1)C(=O)O + nitric acid (O[N+](=O)[O-]) -> O=C(O)C(Nc1ccc([N+](=O)[O-])s1)C(=O)O + water (O)	-1.119	-1.051
CN(C)c1cc2ccc(Cl)cc2o1 + chlorine (ClCl) -> CN(C)c1cc2ccc(Cl)c(Cl)c2o1 + hydrogen chloride (Cl)	-1.135	-1.114
CN(C)c1cc2ccc(Cl)cc2o1 + nitric acid (O[N+](=O)[O-]) -> CN(C)c1oc2cc(Cl)ccc2c1[N+](=O)[O-] + water (O)	-1.200	-1.137
CN(C)c1cc2ccc(Cl)cc2o1 + chlorine (ClCl) -> CN(CCl)c1cc2ccc(Cl)cc2o1 + hydrogen chloride (Cl)	-1.391	-1.349
CN(C)c1cc2ccc(Cl)cc2o1 + chlorine (ClCl) -> CN(C)c1cc2c(Cl)cc(Cl)cc2o1 + hydrogen chloride (Cl)	-1.275	-1.255
CC(C)C1CCCC(C2CC2)C1 + chlorine (ClCl) -> CC(C)(Cl)C1CCCC(C2CC2)C1 + hydrogen chloride (Cl)	-1.455	-1.400
CC(C)C1CCCC(C2CC2)C1 + chlorine (ClCl) -> CC(C)C1CCCC(C2(Cl)CC2)C1 + hydrogen chloride (Cl)	-1.327	-1.282
CC(C)C1CCCC(C2CC2)C1 + hydrogen ([H][H]) -> CCCC1CCCC(C(C)C)C1	-1.523	-1.190
CC(C)C1CCCC(C2CC2)C1 + hydrogen ([H][H]) -> CC(C)C1CCCC(C(C)C)C1	-1.537	-1.182
C#CC1CCC(OC)C(OC)C1 + chlorine (ClCl) -> C#CC1CCC(OCCl)C(OC)C1 + hydrogen chloride (Cl)	-1.458	-1.422
C#CC1CCC(OC)C(OC)C1 + chlorine (ClCl) -> C#CC1CCC(Cl)(OC)C(OC)C1 + hydrogen chloride (Cl)	-1.507	-1.437
C#CC1CCC(OC)C(OC)C1 + hydrogen ([H][H]) -> C=CC1CCC(OC)C(OC)C1	-1.738	-1.355
C#CC1CCC(OC)C(OC)C1 + methane (C) -> acetylene (C#C) + COC1CCC(C)CC1OC	0.282	0.291